# Electron affinities of radicals, calculated (gas phase, 298.15 K, ±0.02 eV)

radical: anion; electron affinity (eV)
- CC(=O)OC1CN([NH])CCO1: CC(=O)OC1CN([NH-])CCO1; 0.491
- CC(=O)ON1CCOC(C[NH])C1: CC(=O)ON1CCOC(C[NH-])C1; 1.215
- CC(=O)OC1CN([S])CCO1: CC(=O)OC1CN([S-])CCO1; 1.609
- CC(=O)ON1CCO[C](C#N)C1: CC(=O)ON1CCO[C-](C#N)C1; 1.688
- [CH2]C(=O)ON1CCOC(C)C1: [CH2-]C(=O)ON1CCOC(C)C1; 1.890
- [CH2]C(=O)ON1CCOC(C2CC2)C1: [CH2-]C(=O)ON1CCOC(C2CC2)C1; 1.892
- [CH2]C(=O)ON1CCOC(CN)C1: [CH2-]C(=O)ON1CCOC(CN)C1; 1.958
- [CH2]C(=O)OC1CN(N)CCO1: [CH2-]C(=O)OC1CN(N)CCO1; 2.006
- [CH2]C(=O)ON1CCOC(C(C)=O)C1: [CH2-]C(=O)ON1CCOC(C(C)=O)C1; 2.017
- [CH2]C(=O)ON1CCOC(OC(C)=O)C1: [CH2-]C(=O)ON1CCOC(OC(C)=O)C1; 2.027
- [CH2]C(=O)OC1CN(S)CCO1: [CH2-]C(=O)OC1CN(S)CCO1; 2.052
- [CH2]C(=O)OC1CN(c2ccccc2)CCO1: [CH2-]C(=O)OC1CN(c2ccccc2)CCO1; 2.058
- [CH2]C(=O)ON1CCOC(C=O)C1: [CH2-]C(=O)ON1CCOC(C=O)C1; 2.069
- [CH2]C(=O)OC1CN(OC(C)=O)CCO1: [CH2-]C(=O)OC1CN(OC(C)=O)CCO1; 2.152
- [CH2]C(=O)C1CN(OC(C)=O)CCO1: [CH2-]C(=O)C1CN(OC(C)=O)CCO1; 2.205
- [CH2]C(=O)ON1CCOC(C#N)C1: [CH2-]C(=O)ON1CCOC(C#N)C1; 2.210
- [CH2]C(=O)OC1CN([N+](=O)[O-])CCO1: [CH2-]C(=O)OC1CN([N+](=O)[O-])CCO1; 2.319
- [CH2]S(=O)(=O)N1CCOC(OC(C)=O)C1: [CH2-]S(=O)(=O)N1CCOC(OC(C)=O)C1; 2.417
- [CH2]C(=O)OC1CN(S(C)(=O)=O)CCO1: [CH2-]C(=O)OC1CN(S(C)(=O)=O)CCO1; 2.420